# Calculated conformers of C=C[C@H]1[C@@H](OC)C[C@H](SC)c2ccnnc2S[C@H]1NC (isolated molecules, atoms numbered as in the SMILES, hydrogens last, ±0.1 kcal/mol)

| conformer | shape | relative energy (kcal/mol) |
| --- | --- | --- |
| 1 | C1-C2-C3-C4 95°; C3-C4-O5-C6 -78°; C7-C8-S9-C10 63°; S17-C18-N19-C20 -66° | 0.00 |
| 2 | C1-C2-C3-C4 -111°; C3-C4-O5-C6 -159°; C7-C8-S9-C10 67°; S17-C18-N19-C20 -58° | 0.82 |
| 3 | C1-C2-C3-C4 -136°; C3-C4-O5-C6 -75°; C7-C8-S9-C10 64°; S17-C18-N19-C20 -67° | 1.12 |
| 4 | C1-C2-C3-C4 -134°; C3-C4-O5-C6 -155°; C7-C8-S9-C10 -34°; S17-C18-N19-C20 -84° | 1.66 |
| 5 | C1-C2-C3-C4 -127°; C3-C4-O5-C6 -82°; C7-C8-S9-C10 -58°; S17-C18-N19-C20 -83° | 2.34 |